Heats of reaction, calculated (gas phase, 298.15 K, ±0.7 kcal/mol)

| reaction | type | reaction enthalpy (kcal/mol) |
| --- | --- | --- |
| CP(C)(=O)C1CCCC1C(=O)O + methylamine, CN → CNC(=O)C1CCCC1P(C)(C)=O + water, O | condensation of the acid with methylamine | -8.3 |
| CP(C)(=O)C1CCCC1C(=O)O + methane, C → CC1CCCC1P(C)(C)=O + formic acid, O=CO | exchange of groups with methane | 13.3 |
| CP(C)(=O)C1CCCC1C(=O)O + methanol, CO → COC(=O)C1CCCC1P(C)(C)=O + water, O | esterification with methanol | -2.5 |
| CP(C)(=O)C1CCCC1C(=O)O → CP(C)(=O)C1CCCC1 + carbon dioxide, O=C=O | loss of carbon dioxide | -1.5 |